Conformers (calculated, gas phase, atoms numbered as in the SMILES, hydrogens last, ±0.1 kcal/mol)

C=CC/C(=C\C(C)C)C1CC1

| conformer | shape | relative energy (kcal/mol) |
| --- | --- | --- |
| 1 | C1-C2-C3-C4 122°; C2-C3-C4-C5 -88°; C4-C5-C6-C7 -119°; C3-C4-C9-C10 -85° | 0.00 |
| 2 | C1-C2-C3-C4 -115°; C2-C3-C4-C5 -89°; C4-C5-C6-C7 -120°; C3-C4-C9-C10 -86° | 0.03 |
| 3 | C1-C2-C3-C4 118°; C2-C3-C4-C5 88°; C4-C5-C6-C7 -126°; C3-C4-C9-C10 153° | 0.03 |
| 4 | C1-C2-C3-C4 -123°; C2-C3-C4-C5 96°; C4-C5-C6-C7 -131°; C3-C4-C9-C10 87° | 0.11 |
| 5 | C1-C2-C3-C4 -125°; C2-C3-C4-C5 95°; C4-C5-C6-C7 -121°; C3-C4-C9-C10 -136° | 1.32 |

CC(=O)NCC(C)(C)[C@H]1CCCC[C@H](CCO)C1

| conformer | shape | relative energy (kcal/mol) |
| --- | --- | --- |
| 1 | C1-C2-N4-C5 178°; C2-N4-C5-C6 104°; N4-C5-C6-C7 -180°; C5-C6-C9-C10 63°; C13-C14-C15-C16 169° | 0.00 |
| 2 | C1-C2-N4-C5 178°; C2-N4-C5-C6 -104°; N4-C5-C6-C7 65°; C5-C6-C9-C10 -176°; C13-C14-C15-C16 57° | 0.28 |
| 3 | C1-C2-N4-C5 -179°; C2-N4-C5-C6 -101°; N4-C5-C6-C7 -61°; C5-C6-C9-C10 179°; C13-C14-C15-C16 56° | 1.02 |
| 4 | C1-C2-N4-C5 -177°; C2-N4-C5-C6 -105°; N4-C5-C6-C7 64°; C5-C6-C9-C10 -173°; C13-C14-C15-C16 171° | 1.55 |
| 5 | C1-C2-N4-C5 176°; C2-N4-C5-C6 104°; N4-C5-C6-C7 64°; C5-C6-C9-C10 -176°; C13-C14-C15-C16 59° | 2.10 |

CC(=O)NCC(C)(C)[C@H]1CCCC[C@@H](CCO)C1

| conformer | shape | relative energy (kcal/mol) |
| --- | --- | --- |
| 1 | C1-C2-N4-C5 179°; C2-N4-C5-C6 113°; N4-C5-C6-C7 171°; C5-C6-C9-C10 164°; C13-C14-C15-C16 -146°; hydrogen bond O17-H···O3 1.84 Å | 0.00 |
| 2 | C1-C2-N4-C5 180°; C2-N4-C5-C6 -105°; N4-C5-C6-C7 64°; C5-C6-C9-C10 -179°; C13-C14-C15-C16 -74° | 7.54 |
| 3 | C1-C2-N4-C5 179°; C2-N4-C5-C6 105°; N4-C5-C6-C7 -61°; C5-C6-C9-C10 161°; C13-C14-C15-C16 -55° | 7.67 |
| 4 | C1-C2-N4-C5 -178°; C2-N4-C5-C6 -112°; N4-C5-C6-C7 -58°; C5-C6-C9-C10 64°; C13-C14-C15-C16 -95° | 7.71 |
| 5 | C1-C2-N4-C5 -178°; C2-N4-C5-C6 -103°; N4-C5-C6-C7 -176°; C5-C6-C9-C10 171°; C13-C14-C15-C16 68° | 8.11 |

Nc1ccc(/C=C/[C@H](O)[N+](=O)[O-])cc1

| conformer | shape | relative energy (kcal/mol) |
| --- | --- | --- |
| 1 | H15-N1-C2-C3 157°; C4-C5-C6-C7 175°; C6-C7-C8-O9 -7°; C7-C8-O9-H22 -77°; C7-C8-N10-O11 -77° | 0.00 |
| 2 | H15-N1-C2-C3 -157°; C4-C5-C6-C7 -177°; C6-C7-C8-O9 -129°; C7-C8-O9-H22 -72°; C7-C8-N10-O11 -89° | 0.57 |
| 3 | H15-N1-C2-C3 -158°; C4-C5-C6-C7 9°; C6-C7-C8-O9 -127°; C7-C8-O9-H22 -69°; C7-C8-N10-O11 -91° | 0.63 |
| 4 | H15-N1-C2-C3 -25°; C4-C5-C6-C7 180°; C6-C7-C8-O9 118°; C7-C8-O9-H22 -58°; C7-C8-N10-O11 -88° | 1.09 |